# Computed deprotonation enthalpies (gas phase, 298.15 K, ±2 kJ/mol)

## N#CC=COCB(O)O

ion formed,atom,deprotonation enthalpy (kJ/mol)
N#CC=COCB([O-])O,O,1433.1

## N#CCC=COCC(N)=O

ion formed,atom,deprotonation enthalpy (kJ/mol)
N#C[CH-]C=COCC(N)=O,C,1467.0
N#CCC=COCC([NH-])=O,N,1469.7
N#CCC=CO[CH-]C(N)=O,C,1540.6

## N#CCC=COCCCl

ion formed,atom,deprotonation enthalpy (kJ/mol)
N#C[CH-]C=COCCCl,C,1487.5

## N#CCC=COCCF

ion formed,atom,deprotonation enthalpy (kJ/mol)
N#C[CH-]C=COCCF,C,1497.8

## N#CCOC=CC(F)F

ion formed,atom,deprotonation enthalpy (kJ/mol)
N#C[CH-]OC=CC(F)F,C,1496.9

## N#CCOC=CC1CO1

ion formed,atom,deprotonation enthalpy (kJ/mol)
N#C[CH-]OC=CC1CO1,C,1517.5

## N#CCOC=Cc1ccc(F)cc1

ion formed,atom,deprotonation enthalpy (kJ/mol)
N#C[CH-]OC=Cc1ccc(F)cc1,C,1508.5

## N#Cc1ccc(COC=CCN)cc1

ion formed,atom,deprotonation enthalpy (kJ/mol)
N#Cc1ccc(COC=CC[NH-])cc1,N,1619.2